Electron affinities of radicals, computed (isolated molecules, 298.15 K, from a machine-learned potential, ±2 kJ/mol):

radical: anion; electron affinity (kJ/mol)
[NH]C1CCCC(CO)N1: [NH-]C1CCCC(CO)N1; 129.6
NC1CCCC(C[O])N1: NC1CCCC(C[O-])N1; 206.2
NC1CCCC(CO)[N]1: NC1CCCC(CO)[N-]1; 155.7
C[N]c1coc(Cl)n1: C[N-]c1coc(Cl)n1; 159.2